Conformers of CC(C)[C@H]1C=C[C@H](C)C=C1, calculated (isolated molecules, atoms numbered as in the SMILES, hydrogens last, ±0.4 kJ/mol)

{"conformer": "1", "shape": "C1-C2-C4-C5 169°", "relative_energy_kj_per_mol": 0.0}
{"conformer": "2", "shape": "C1-C2-C4-C5 179°", "relative_energy_kj_per_mol": 3.8}